Tautomeric equilibria (computed, isolated molecules, 298.15 K, machine-learned potential, ±0.5 kcal/mol)

tautomer A,tautomer B,ΔH (A to B) (kcal/mol),ΔG (A to B) (kcal/mol)
CC(=O)OC(N)C(=O)NCCl,C=C(O)OC(=N)C(O)NCCl,42.0,43.6
CC(=O)OC(N)C(=O)NCCl,C=C(O)OC(N)C(O)=NCCl,40.4,41.1
CC(=O)OC(N)C(=O)NCCl,C=C(O)OC(N)=C(O)NCCl,46.5,47.0
CC(=O)OC(N)C(=O)NCCl,CC(=O)OC(N)C(O)=NCCl,13.7,14.3
O=CCOC(=O)c1cccc(F)c1,O=C(OC=CO)c1cccc(F)c1,6.8,6.6